Proton affinities (computed, isolated molecules, 298.15 K, ±0.02 eV):

CC(C)(C)CSCF

{"ion_formed": "CC(C)(C)C[SH+]CF", "atom": "S", "proton_affinity_ev": 8.481}

CCC=Cc1cccc(NC(C)=O)c1

{"ion_formed": "CCC=Cc1cccc(NC(C)=[OH+])c1", "atom": "O", "proton_affinity_ev": 9.409}

CC(=O)Nc1oc(-c2ccccc2)cc1Br

{"ion_formed": "CC(=[OH+])Nc1oc(-c2ccccc2)cc1Br", "atom": "O", "proton_affinity_ev": 9.244}

CSC=CC(=O)OCc1ccco1

{"ion_formed": "CSC=CC(=[OH+])OCc1ccco1", "atom": "O", "proton_affinity_ev": 9.248}
{"ion_formed": "C[SH+]C=CC(=O)OCc1ccco1", "atom": "S", "proton_affinity_ev": 8.351}
{"ion_formed": "CSC=CC(=O)[OH+]Cc1ccco1", "atom": "O", "proton_affinity_ev": 8.303}

Cc1ccc(C=O)nn1

{"ion_formed": "Cc1ccc(C=O)n[nH+]1", "atom": "N", "proton_affinity_ev": 9.417}
{"ion_formed": "Cc1ccc(C=O)[nH+]n1", "atom": "N", "proton_affinity_ev": 9.373}

O=C(OCF)c1cccc(C2CC2)c1

{"ion_formed": "[OH+]=C(OCF)c1cccc(C2CC2)c1", "atom": "O", "proton_affinity_ev": 8.671}

C=CC(O)CO

{"ion_formed": "C=CC([OH2+])CO", "atom": "O", "proton_affinity_ev": 8.477}
{"ion_formed": "C=CC(O)C[OH2+]", "atom": "O", "proton_affinity_ev": 8.410}

CN(C)C(C=O)c1ccccc1

{"ion_formed": "C[NH+](C)C(C=O)c1ccccc1", "atom": "N", "proton_affinity_ev": 9.975}